**Heats of reaction (computed, isolated molecules, 298.15 K, from a machine-learned potential, ±2 kJ/mol)**

reaction	heat of reaction (kJ/mol)	Gibbs energy of reaction (kJ/mol)
CCCC(=O)OCF + methane (C) ⇌ butane (CCCC) + O=COCF	45.0	38.2
CCCC(=O)OCF + methane (C) ⇌ ethane (CC) + CCC(=O)OCF	10.8	6.1
CS(=O)(=O)COCN + chlorine (ClCl) ⇌ CS(=O)(=O)C(Cl)OCN + hydrogen chloride (Cl)	-114.0	-108.5
CS(=O)(=O)COCN + chlorine (ClCl) ⇌ NCOCS(=O)(=O)CCl + hydrogen chloride (Cl)	-95.8	-92.8